# Conformers (calculated, gas phase, atoms numbered as in the SMILES, hydrogens last, ±0.1 kcal/mol)

## C=C(/C=C\Br)c1ccc(C(F)(F)F)cc1

conformer	shape	relative energy (kcal/mol)
1	C1-C2-C3-C4 -48°; C1-C2-C6-C7 147°; C8-C9-C10-F11 -170°	0.00
2	C1-C2-C3-C4 -179°; C1-C2-C6-C7 -91°; C8-C9-C10-F11 -152°	1.06

## C=C(/C=C/Br)c1ccc([N+](=O)[O-])cc1

conformer	shape	relative energy (kcal/mol)
1	C1-C2-C3-C4 -180°; C1-C2-C6-C7 -90°; C8-C9-N10-O11 -180°	0.00
2	C1-C2-C3-C4 -42°; C1-C2-C6-C7 147°; C8-C9-N10-O11 180°	0.63

## C=C(/C=C/Br)c1ccccc1

conformer	shape	relative energy (kcal/mol)
1	C1-C2-C3-C4 180°; C1-C2-C6-C7 -90°	0.00
2	C1-C2-C3-C4 -42°; C1-C2-C6-C7 147°	0.77

## C=C(/C=C\Br)c1ccccc1

conformer	shape	relative energy (kcal/mol)
1	C1-C2-C3-C4 -48°; C1-C2-C6-C7 -33°	0.00
2	C1-C2-C3-C4 -179°; C1-C2-C6-C7 -90°	1.34

## C=C(/C=C/C#CC)B(O)O

conformer	shape	relative energy (kcal/mol)
1	C1-C2-C3-C4 -163°; C1-C2-B8-O9 29°; C2-B8-O9-H18 -175°; C2-B8-O10-H19 1°	0.00
2	C1-C2-C3-C4 179°; C1-C2-B8-O9 -148°; C2-B8-O9-H18 179°; C2-B8-O10-H19 6°	0.28
3	C1-C2-C3-C4 171°; C1-C2-B8-O9 136°; C2-B8-O9-H18 -1°; C2-B8-O10-H19 -6°	1.63
4	C1-C2-C3-C4 41°; C1-C2-B8-O9 -171°; C2-B8-O9-H18 3°; C2-B8-O10-H19 -178°	1.69

## C=C(/C=C\C#CC)B(O)O

conformer	shape	relative energy (kcal/mol)
1	C1-C2-C3-C4 -166°; C1-C2-B8-O9 3°; C2-B8-O9-H18 -179°; C2-B8-O10-H19 -9°	0.00
2	C1-C2-C3-C4 -41°; C1-C2-B8-O9 -9°; C2-B8-O9-H18 178°; C2-B8-O10-H19 -4°	2.17
3	C1-C2-C3-C4 -43°; C1-C2-B8-O9 -25°; C2-B8-O9-H18 -6°; C2-B8-O10-H19 -3°	4.23
4	C1-C2-C3-C4 -29°; C1-C2-B8-O9 -175°; C2-B8-O9-H18 179°; C2-B8-O10-H19 -180°	4.49
5	C1-C2-C3-C4 -152°; C1-C2-B8-O9 45°; C2-B8-O9-H18 -173°; C2-B8-O10-H19 -180°	5.40